Calculated bonds broken and formed (gas phase, 298.15 K, bond dissociation enthalpies in kcal/mol, ±0.5 kcal/mol)

CC(C)(C)CC(O)CCN + hydrogen sulfide, S -> CC(C)(C)CC(O)S + ethylamine, CCN: ΔH 6.1 kcal/mol
  broken: C-C in CC(C)(C)CC(O)CCN 88.6, S-H in hydrogen sulfide, S 90.9
  formed: C-S in CC(C)(C)CC(O)S 71.7, C-H in ethylamine, CCN 101.7